Enthalpies of homolysis, calculated (isolated molecules, 298.15 K, from a machine-learned potential, ±0.5 kcal/mol)

COCOC(=O)NCN

bond	radicals formed	enthalpy of homolysis (kcal/mol)
C-O	[CH3] + NCNC(=O)OC[O]	82.5
C-O	C[O] + [CH2]OC(=O)NCN	89.1
C-O	[CH2]OC + NCNC([O])=O	90.5
C-O	COC[O] + NCN[C]=O	96.6
C-N	COCO[C]=O + [NH]CN	101.3
C-N	COCOC([NH])=O + [CH2]N	93.4
C-N	[CH2]NC(=O)OCOC + [NH2]	83.2
C-H	[CH2]OCOC(=O)NCN + [H]	97.6
C-H	CO[CH]OC(=O)NCN + [H]	98.6
N-H	COCOC(=O)[N]CN + [H]	109.0
C-H	COCOC(=O)N[CH]N + [H]	95.2
N-H	COCOC(=O)NC[NH] + [H]	102.7

NCCC(O)CO

bond	radicals formed	enthalpy of homolysis (kcal/mol)
C-N	[NH2] + [CH2]CC(O)CO	88.8
C-C	[CH2]N + [CH2]C(O)CO	86.1
C-C	[CH2]CN + O[CH]CO	90.0
C-O	NCC[CH]CO + [OH]	98.5
C-C	NCC[CH]O + [CH2]O	84.1
C-O	[CH2]C(O)CCN + [OH]	97.2
N-H	[NH]CCC(O)CO + [H]	100.7
C-H	N[CH]CC(O)CO + [H]	93.1
C-H	NC[CH]C(O)CO + [H]	101.4
C-H	NCC[C](O)CO + [H]	93.3
O-H	NCCC([O])CO + [H]	108.2
C-H	NCCC(O)[CH]O + [H]	95.1
O-H	NCCC(O)C[O] + [H]	106.4

C=CCOCC=CSC

bond	radicals formed	enthalpy of homolysis (kcal/mol)
C-C	[CH]=C + [CH2]OCC=CSC	97.1
C-O	[CH2]C=C + CSC=CC[O]	70.9
C-O	C=CC[O] + [CH2]C=CSC	68.0
C-C	[CH2]OCC=C + [CH]=CSC	98.2
C-S	[CH]=CCOCC=C + C[S]	85.7
C-S	C=CCOCC=C[S] + [CH3]	66.9
C-H	[CH]=CCOCC=CSC + [H]	111.2
C-H	C=[C]COCC=CSC + [H]	109.1
C-H	C=C[CH]OCC=CSC + [H]	81.0
C-H	C=CCO[CH]C=CSC + [H]	78.6
C-H	C=CCOC[C]=CSC + [H]	109.2
C-H	C=CCOCC=[C]SC + [H]	103.5
C-H	[CH2]SC=CCOCC=C + [H]	94.4

C=CC=CC(=O)C(F)F

bond	radicals formed	enthalpy of homolysis (kcal/mol)
C-C	[CH]=C + [CH]=CC(=O)C(F)F	117.8
C-C	[CH]=CC=C + O=[C]C(F)F	101.2
C-C	C=CC=C[C]=O + F[CH]F	82.0
C-F	C=CC=CC(=O)[CH]F + [F]	107.9
C-H	[CH]=CC=CC(=O)C(F)F + [H]	112.2
C-H	C=[C]C=CC(=O)C(F)F + [H]	96.9
C-H	C=C[C]=CC(=O)C(F)F + [H]	104.0
C-H	C=CC=[C]C(=O)C(F)F + [H]	113.1
C-H	C=CC=CC(=O)[C](F)F + [H]	93.9